Calculated bond dissociation enthalpies of [N-]=[N+]=CC(=O)CN (gas phase, 298.15 K, machine-learned potential, ±0.4 kcal/mol)

bond,radicals formed,bond dissociation enthalpy (kcal/mol)
C-C,[N-]=[N+]=C[C]=O + [CH2]N,75.7
C-H,[N-]=[N+]=CC(=O)[CH]N + hydrogen atom ([H]),77.7
C-N,[CH2]C(=O)C=[N+]=[N-] + amino radical ([NH2]),79.9
C-C,[CH]=[N+]=[N-] + NC[C]=O,87.3
N-H,[N-]=[N+]=CC(=O)C[NH] + hydrogen atom ([H]),98.7
C-H,[N-]=[N+]=[C]C(=O)CN + hydrogen atom ([H]),104.1